Conformers, calculated (isolated molecules, atoms numbered as in the SMILES, hydrogens last, from a machine-learned potential, ±0.004 eV)

**CO[C@H]1C[C@H]1C#C[C@@H]1C[C@H]2C[C@H](F)[C@H]([N+](=O)[O-])C[C@H]21**

| conformer | shape | ΔE (eV) |
| --- | --- | --- |
| 1 | C1-O2-C3-C4 -153°; C12-C14-N15-O16 59°; C9 on C10 axial; F13 on C12 axial; N15 on C14 equatorial; C8 on C19 axial | 0.000 |
| 2 | C1-O2-C3-C4 -153°; C12-C14-N15-O16 58° | 0.008 |
| 3 | C1-O2-C3-C4 82°; C12-C14-N15-O16 58°; C9 on C10 axial; F13 on C12 axial; N15 on C14 equatorial; C8 on C19 axial | 0.063 |
| 4 | C1-O2-C3-C4 -154°; C12-C14-N15-O16 -66°; C9 on C10 axial; F13 on C12 equatorial; N15 on C14 axial; C8 on C19 axial | 0.113 |
| 5 | C1-O2-C3-C4 -154°; C12-C14-N15-O16 -67°; C9 on C10 axial; F13 on C12 equatorial; N15 on C14 axial; C8 on C19 axial | 0.121 |

**CS[C@H](O)C[C@]1(NC(C)=O)CCC[C@H](O[C@H](C)F)S1**

| conformer | shape | ΔE (eV) |
| --- | --- | --- |
| 1 | C1-S2-C3-O4 -63°; S2-C3-O4-H24 -57°; S2-C3-C5-C6 58°; C3-C5-C6-N7 -62°; C5-C6-N7-C8 -63°; C5 on C6 equatorial; N7 on C6 axial; O15 on C14 equatorial | 0.000 |
| 2 | C1-S2-C3-O4 -159°; S2-C3-O4-H24 51°; S2-C3-C5-C6 -172°; C3-C5-C6-N7 48°; C5-C6-N7-C8 48°; C5 on C6 axial; N7 on C6 equatorial; O15 on C14 axial | 0.058 |
| 3 | C1-S2-C3-O4 -65°; S2-C3-O4-H24 -56°; S2-C3-C5-C6 -105°; C3-C5-C6-N7 -60°; C5-C6-N7-C8 -62°; C5 on C6 equatorial; N7 on C6 axial; O15 on C14 equatorial | 0.063 |
| 4 | C1-S2-C3-O4 -61°; S2-C3-O4-H24 -72°; S2-C3-C5-C6 174°; C3-C5-C6-N7 161°; C5-C6-N7-C8 -65°; C5 on C6 equatorial; N7 on C6 axial; O15 on C14 equatorial | 0.070 |
| 5 | C1-S2-C3-O4 -59°; S2-C3-O4-H24 -64°; S2-C3-C5-C6 -75°; C3-C5-C6-N7 75°; C5-C6-N7-C8 -175°; C5 on C6 axial; N7 on C6 equatorial; O15 on C14 axial | 0.102 |